## Calculated reaction enthalpies from bond strengths (isolated molecules, 298.15 K, bond dissociation enthalpies in kcal/mol, ±0.5 kcal/mol)

CNCC(=O)OC + hydrogen chloride (Cl) → CNCl + methyl acetate (COC(C)=O)
Broken: N-C in CNCC(=O)OC 78.9, Cl-H in hydrogen chloride (Cl) 103.0
Formed: N-Cl in CNCl 59.5, C-H in methyl acetate (COC(C)=O) 98.5
ΔH = 181.9 - 158.0 = 23.9 kcal/mol

CNCC(C)C + bromine (BrBr) → bromomethane (CBr) + CNCC(C)Br
Broken: C-C in CNCC(C)C 88.5, Br-Br in bromine (BrBr) 46.0
Formed: C-Br in bromomethane (CBr) 70.2, C-Br in CNCC(C)Br 72.5
ΔH = 134.5 - 142.7 = -8.2 kcal/mol